A relaxed molecule: calculated positions (Å); atoms in no particular order

28
C11H14O2Si
O 0.855 -1.082 -1.124
C 0.344 -0.027 -0.787
C 2.575 -1.700 1.797
C -0.495 0.428 -3.062
H 2.742 -2.120 0.805
O 0.767 1.537 0.978
H 1.227 0.577 3.749
C -0.436 0.818 -1.720
H -0.376 -3.165 2.394
C 0.552 -0.268 3.611
C -0.426 -2.399 1.618
H -0.242 -2.874 0.656
H 0.728 -0.983 4.417
C -1.926 2.301 -3.543
H -2.413 3.566 -1.880
H -1.080 2.263 -0.263
C -1.234 1.169 -3.970
H -0.469 0.101 3.707
H 3.297 -0.900 1.960
H -1.441 -2.000 1.615
C 0.597 0.368 0.675
Si 0.831 -1.065 1.954
C -1.877 2.688 -2.209
H -2.503 2.879 -4.250
H -1.275 0.868 -5.007
H 0.046 -0.456 -3.368
C -1.132 1.952 -1.295
H 2.764 -2.478 2.539

Bonds of each atom but hydrogen, with their lengths:
O1: C2 1.220
C2: O1 1.220, C8 1.481, C21 1.535
C3: H5 1.090, H19 1.090, Si22 1.863, H28 1.092
C4: C8 1.399, C17 1.386, H26 1.081
O6: C21 1.220
C8: C2 1.481, C4 1.399, C27 1.397
C10: H7 1.090, H13 1.092, H18 1.090, Si22 1.860
C11: H9 1.092, H12 1.089, H20 1.091, Si22 1.863
C14: C17 1.394, C23 1.390, H24 1.080
C17: C4 1.386, C14 1.394, H25 1.081
C21: C2 1.535, O6 1.220, Si22 1.935
Si22: C3 1.863, C10 1.860, C11 1.863, C21 1.935
C23: C14 1.390, H15 1.080, C27 1.390
C27: C8 1.397, H16 1.079, C23 1.390

Double bonds: O1=C2, O6=C21
Aromatic bonds: C4:C8, C4:C17, C8:C27, C14:C17, C14:C23, C23:C27

SMILES: C[Si](C)(C)C(=O)C(=O)c1ccccc1

Atoms in the order of the SMILES: C3, Si22, C11, C10, C21, O6, C2, O1, C8, C4, C17, C14, C23, C27